# Tautomeric equilibria, calculated (isolated molecules, 298.15 K, ±1.7 kJ/mol)

tautomer A	tautomer B	ΔH (A to B) (kJ/mol)	ΔG (A to B) (kJ/mol)
C=CC(N=C=O)C(=O)O	C=CC(N=C=O)=C(O)O	61.6	61.0
C=CC(N=C=O)C(N)=O	C=CC(N=C=O)=C(N)O	57.5	58.4
C=CC(N=C=O)C(N)=O	C=CC(N=C=O)C(=N)O	52.5	54.1
C=CC(N=C=O)[N+](=O)[O-]	C=CC(N=C=O)=[N+]([O-])O	13.6	14.5
C=CC(C=O)OC#N	C=CC(=CO)OC#N	6.7	11.0
C=CC(OC#N)[N+](=O)[O-]	C=CC(OC#N)=[N+]([O-])O	43.2	43.7
C#CC(C=C)OC(C)=O	C#CC(C=C)OC(=C)O	112.6	115.1